Conformers (calculated, isolated molecules, atoms numbered as in the SMILES, hydrogens last, from a machine-learned potential, ±0.004 eV)

**CN(C)/C=C\[C@H]1C[C@H]1CN**

conformer	shape	energy above the lowest (eV)
1	C1-N2-C4-C5 -164°; C4-C5-C6-C7 -150°; C7-C8-C9-N10 155°; C8-C9-N10-H25 -71°	0.000
2	C1-N2-C4-C5 -165°; C4-C5-C6-C7 -151°; C7-C8-C9-N10 152°; C8-C9-N10-H25 59°	0.023
3	C1-N2-C4-C5 3°; C4-C5-C6-C7 -164°; C7-C8-C9-N10 149°; C8-C9-N10-H25 -74°	0.090
4	C1-N2-C4-C5 -159°; C4-C5-C6-C7 -148°; C7-C8-C9-N10 -89°; C8-C9-N10-H25 179°	0.106
5	C1-N2-C4-C5 -20°; C4-C5-C6-C7 83°; C7-C8-C9-N10 159°; C8-C9-N10-H25 -178°	0.128

**CN(C)/C=C\[C@H]1C[C@@H]1CN**

conformer	shape	energy above the lowest (eV)
1	C1-N2-C4-C5 -6°; C4-C5-C6-C7 160°; C7-C8-C9-N10 -153°; C8-C9-N10-H25 52°	0.000
2	C1-N2-C4-C5 -15°; C4-C5-C6-C7 -161°; C7-C8-C9-N10 82°; C8-C9-N10-H25 -53°	0.004
3	C1-N2-C4-C5 157°; C4-C5-C6-C7 87°; C7-C8-C9-N10 -152°; C8-C9-N10-H25 -63°	0.008
4	C1-N2-C4-C5 -160°; C4-C5-C6-C7 87°; C7-C8-C9-N10 -155°; C8-C9-N10-H25 178°	0.020
5	C1-N2-C4-C5 -156°; C4-C5-C6-C7 81°; C7-C8-C9-N10 81°; C8-C9-N10-H25 63°	0.024

**CC(=O)N[C@]1([Si](C)(C)C)C[C@H](OC(F)(F)F)CCS1**

conformer	shape	energy above the lowest (eV)
1	C1-C2-N4-C5 -172°; C2-N4-C5-Si6 -47°; N4-C5-Si6-C7 96°; C10-C11-O12-C13 123°; C11-O12-C13-F14 179°; N4 on C5 axial; Si6 on C5 equatorial; O12 on C11 axial; hydrogen bond N4-H···O12 2.02 Å	0.000
2	C1-C2-N4-C5 172°; C2-N4-C5-Si6 82°; N4-C5-Si6-C7 -62°; C10-C11-O12-C13 114°; C11-O12-C13-F14 64°; N4 on C5 axial; Si6 on C5 equatorial; O12 on C11 axial	0.079
3	C1-C2-N4-C5 -172°; C2-N4-C5-Si6 -52°; N4-C5-Si6-C7 -29°; C10-C11-O12-C13 111°; C11-O12-C13-F14 -179°; N4 on C5 equatorial; Si6 on C5 axial; O12 on C11 equatorial	0.216
4	C1-C2-N4-C5 174°; C2-N4-C5-Si6 76°; N4-C5-Si6-C7 66°; C10-C11-O12-C13 96°; C11-O12-C13-F14 -54°	0.217
5	C1-C2-N4-C5 -177°; C2-N4-C5-Si6 79°; N4-C5-Si6-C7 -175°; C10-C11-O12-C13 133°; C11-O12-C13-F14 176°	0.245

**CC(=O)N[C@]1([Si](C)(C)C)C[C@@H](OC(F)(F)F)CCS1**

conformer	shape	energy above the lowest (eV)
1	C1-C2-N4-C5 -173°; C2-N4-C5-Si6 -48°; N4-C5-Si6-C7 -33°; C10-C11-O12-C13 -112°; C11-O12-C13-F14 57°; N4 on C5 axial; Si6 on C5 equatorial; O12 on C11 equatorial	0.000
2	C1-C2-N4-C5 -174°; C2-N4-C5-Si6 -48°; N4-C5-Si6-C7 -147°; C10-C11-O12-C13 -124°; C11-O12-C13-F14 -180°; N4 on C5 axial; Si6 on C5 equatorial; O12 on C11 equatorial	0.001
3	C1-C2-N4-C5 174°; C2-N4-C5-Si6 -170°; N4-C5-Si6-C7 64°; C10-C11-O12-C13 -109°; C11-O12-C13-F14 58°; N4 on C5 axial; Si6 on C5 equatorial; O12 on C11 equatorial	0.030
4	C1-C2-N4-C5 -177°; C2-N4-C5-Si6 81°; N4-C5-Si6-C7 -65°; C10-C11-O12-C13 84°; C11-O12-C13-F14 -46°; N4 on C5 axial; Si6 on C5 equatorial; O12 on C11 equatorial	0.083
5	C1-C2-N4-C5 175°; C2-N4-C5-Si6 60°; N4-C5-Si6-C7 -95°; C10-C11-O12-C13 -126°; C11-O12-C13-F14 62°; N4 on C5 equatorial; Si6 on C5 axial; O12 on C11 axial	0.085

**C[C@H](n1ccnn1)[C@]1([N+](=O)[O-])CO[C@H]2CSC[C@H]21**

conformer	shape	energy above the lowest (eV)
1	C1-C2-N3-C4 -50°; C1-C2-C8-N9 40°; C2-C8-N9-O10 -100°	0.000
2	C1-C2-N3-C4 138°; C1-C2-C8-N9 -176°; C2-C8-N9-O10 -128°	0.009
3	C1-C2-N3-C4 -42°; C1-C2-C8-N9 53°; C2-C8-N9-O10 -155°	0.066
4	C1-C2-N3-C4 140°; C1-C2-C8-N9 -53°; C2-C8-N9-O10 -77°	0.085
5	C1-C2-N3-C4 -35°; C1-C2-C8-N9 -49°; C2-C8-N9-O10 -79°	0.090

**CN(C)C1=C[C@H]1[S@](C)=O**

conformer	shape	energy above the lowest (eV)
1	C1-N2-C4-C5 -164°; C5-C6-S7-C8 -100°	0.000
2	C1-N2-C4-C5 15°; C5-C6-S7-C8 -102°	0.013
3	C1-N2-C4-C5 17°; C5-C6-S7-C8 35°	0.125